## Proton affinities, computed (isolated molecules, 298.15 K, from a machine-learned potential, ±2 kJ/mol)

### CSc1cc(C2CC2)no1

ion formed	atom	proton affinity (kJ/mol)
CSc1cc(C2CC2)[nH+]o1	N	911
C[SH+]c1cc(C2CC2)no1	S	794

### CC(CCF)C(=O)OO

ion formed	atom	proton affinity (kJ/mol)
CC(CCF)C(=[OH+])OO	O	817

### C#CC1CCCCC1C#N

ion formed	atom	proton affinity (kJ/mol)
C#CC1CCCCC1C#[NH+]	N	816

### CN1CCC(N(C)C)C1

ion formed	atom	proton affinity (kJ/mol)
CN(C)C1CC[NH+](C)C1	N	983
CN1CCC([NH+](C)C)C1	N	982

### NC(=O)c1cc(C2CC2)on1

ion formed	atom	proton affinity (kJ/mol)
NC(=O)c1cc(C2CC2)o[nH+]1	N	873
NC(=[OH+])c1cc(C2CC2)on1	O	866

### O=Cc1csc(Cc2ccccc2)n1

ion formed	atom	proton affinity (kJ/mol)
O=Cc1csc(Cc2ccccc2)[nH+]1	N	926
[OH+]=Cc1csc(Cc2ccccc2)n1	O	870

### N#CCC=Cc1cccc(F)c1

ion formed	atom	proton affinity (kJ/mol)
[NH+]#CCC=Cc1cccc(F)c1	N	795

### CCC(Cl)C(C)=O

ion formed	atom	proton affinity (kJ/mol)
CCC(Cl)C(C)=[OH+]	O	823

### C=CCCC(CO)S(C)(=O)=O

ion formed	atom	proton affinity (kJ/mol)
C=CCCC(CO)S(C)(=O)=[OH+]	O	855
C=CCCC(C[OH2+])S(C)(=O)=O	O	855

### C=CC=C(C(=O)CC(=O)O)c1ccco1

ion formed	atom	proton affinity (kJ/mol)
C=CC=C(C(=[OH+])CC(=O)O)c1ccco1	O	904

### N#CN1CCCCC1Cl

ion formed	atom	proton affinity (kJ/mol)
[NH+]#CN1CCCCC1Cl	N	846
N#C[NH+]1CCCCC1Cl	N	784